## Calculated geometry (isolated molecules, Å, at the energy minimum)

26
C11H9NO5
C 0.53 0.21 -1.81
H 2.22 0.23 1.13
C 0.97 0.66 -0.56
N 2.39 -2.99 -2.14
O 3.20 -3.62 -1.47
C 1.88 -0.11 0.16
H -4.52 -0.05 2.65
O -4.44 0.08 0.63
H 1.26 2.56 0.40
C 0.44 1.94 0.04
O -2.28 0.83 3.25
H -2.14 0.99 -0.07
C 2.36 -1.31 -0.35
H -0.13 2.50 -0.71
C 0.99 -0.99 -2.33
H -1.36 1.19 3.28
O -0.03 1.74 2.37
H 3.07 -1.92 0.19
C -0.45 1.61 1.21
C -2.59 0.75 1.96
H 0.66 -1.35 -3.29
C -3.97 0.21 1.73
C -1.78 1.10 0.94
H -0.18 0.80 -2.37
O 1.97 -3.34 -3.23
C 1.90 -1.72 -1.59

Structure: O=C/C(O)=C/C(=O)Cc1ccc([N+](=O)[O-])cc1

26
C11H9NO5
H -3.53 -0.17 0.23
C -2.61 0.36 0.44
C 2.54 -2.76 -1.94
H 1.42 1.99 -0.93
C -0.45 1.21 -0.23
H 1.97 -2.44 -2.82
H 2.10 -0.12 0.29
H 0.19 1.81 -2.20
C -0.27 1.74 1.04
O 0.88 -0.50 -2.76
C 1.97 -0.65 -0.64
O -4.46 0.13 2.41
C -1.24 1.58 2.02
O -3.21 1.18 3.84
C -2.40 0.89 1.70
C 1.15 -0.01 -1.68
H 0.64 2.28 1.28
C 2.58 -1.85 -0.76
O 3.31 -2.34 0.25
H 3.64 -3.20 -0.06
C -1.63 0.52 -0.53
H -1.77 0.11 -1.52
C 0.60 1.36 -1.30
H -1.12 1.98 3.02
N -3.43 0.72 2.73
O 3.14 -3.81 -1.88

Structure: O=C/C(O)=C\C(=O)Cc1ccc([N+](=O)[O-])cc1

24
C9H12O3
C 2.07 -0.58 1.71
O -2.53 -0.79 -0.68
C 2.44 0.51 2.74
H -3.05 0.55 -2.86
C 1.19 1.29 2.29
C -0.44 0.25 -0.91
H -2.85 -2.02 -3.02
H 3.36 1.03 2.45
H 1.25 2.37 2.20
C 1.21 0.47 0.97
H -1.34 0.65 -3.38
C -1.71 -0.19 -1.40
O -0.88 -0.58 1.24
C -2.25 -1.28 -3.56
H 0.24 0.76 -1.58
H 1.80 0.98 0.20
C -2.08 0.05 -2.85
H 1.43 -1.34 2.15
H 2.87 -1.06 1.15
O -1.78 -1.51 -4.65
H 2.51 0.22 3.78
H -1.70 -0.82 0.73
H 0.32 1.01 2.88
C -0.08 0.04 0.39

Structure: O=CCC(=O)/C=C(\O)C1CCC1

14
C5H5ClO3
O -0.90 2.30 -2.28
H -1.72 0.18 -1.15
H -0.51 -0.67 -2.13
C 0.32 -0.74 2.17
C -0.66 0.10 -1.37
Cl -0.34 -0.92 3.74
C -0.17 1.41 -1.96
H -1.51 -0.24 1.23
C 0.17 -0.28 -0.18
C -0.46 -0.40 1.10
H 0.93 1.49 -2.07
O 1.61 -0.96 2.11
O 1.39 -0.46 -0.34
H 1.84 -0.81 1.13

Structure: O=CCC(=O)/C=C(\O)Cl

17
C5H8O3Si
C -0.38 0.22 0.25
H 1.65 1.38 -0.03
H 1.14 -2.54 1.16
O 0.26 -3.64 -1.53
Si -1.64 2.80 0.16
H -1.65 3.54 -1.11
H -1.44 3.73 1.28
H -0.54 -2.42 0.55
C -0.21 1.57 0.13
O 1.91 -0.28 0.09
O 0.99 2.12 -0.03
C 0.95 -2.86 -0.92
C 0.75 -0.68 0.23
H -2.88 2.03 0.33
H 1.97 -2.60 -1.26
H -1.38 -0.18 0.37
C 0.50 -2.17 0.35

Structure: O=CCC(=O)/C=C(\O)[SiH3]